Conformers, calculated (gas phase, atoms numbered as in the SMILES, hydrogens last, machine-learned potential, ±0.4 kJ/mol):

NC(=O)/C=C/C=C\B(O)O

conformer	shape	ΔE (kJ/mol)
1	H11-N1-C2-O3 -9°; N1-C2-C4-C5 12°; C4-C5-C6-C7 179°; C6-C7-B8-O9 -4°; C7-B8-O9-H17 180°	0.0
2	H11-N1-C2-O3 -177°; N1-C2-C4-C5 178°; C4-C5-C6-C7 -176°; C6-C7-B8-O9 -140°; C7-B8-O9-H17 4°	10.5
3	H11-N1-C2-O3 10°; N1-C2-C4-C5 -15°; C4-C5-C6-C7 -180°; C6-C7-B8-O9 4°; C7-B8-O9-H17 -179°	11.3
4	H11-N1-C2-O3 1°; N1-C2-C4-C5 180°; C4-C5-C6-C7 -43°; C6-C7-B8-O9 12°; C7-B8-O9-H17 -175°	30.3
5	H11-N1-C2-O3 157°; N1-C2-C4-C5 -20°; C4-C5-C6-C7 -44°; C6-C7-B8-O9 -21°; C7-B8-O9-H17 -178°	34.8

NC(=O)/C=C/C=C\Br

conformer	shape	ΔE (kJ/mol)
1	H9-N1-C2-O3 5°; N1-C2-C4-C5 -180°; C4-C5-C6-C7 -180°	0.0
2	H9-N1-C2-O3 -160°; N1-C2-C4-C5 20°; C4-C5-C6-C7 -180°	3.4
3	H9-N1-C2-O3 177°; N1-C2-C4-C5 178°; C4-C5-C6-C7 -21°	12.9
4	H9-N1-C2-O3 10°; N1-C2-C4-C5 -27°; C4-C5-C6-C7 -32°	21.2

NC(=O)/C=C\C=C/Br

conformer	shape	ΔE (kJ/mol)
1	H9-N1-C2-O3 3°; N1-C2-C4-C5 -180°; C4-C5-C6-C7 180°	0.0
2	H9-N1-C2-O3 -160°; N1-C2-C4-C5 40°; C4-C5-C6-C7 -175°	10.3
3	H9-N1-C2-O3 -13°; N1-C2-C4-C5 -32°; C4-C5-C6-C7 -56°	26.4
4	H9-N1-C2-O3 12°; N1-C2-C4-C5 152°; C4-C5-C6-C7 -58°	28.1

NC(=O)/C=C/C=C/C(N)=O

conformer	shape	ΔE (kJ/mol)
1	H11-N1-C2-O3 -1°; N1-C2-C4-C5 -180°; C4-C5-C6-C7 180°; C6-C7-C8-N9 179°; C7-C8-N9-H17 2°	0.0
2	H11-N1-C2-O3 -4°; N1-C2-C4-C5 -178°; C4-C5-C6-C7 -178°; C6-C7-C8-N9 23°; C7-C8-N9-H17 25°	8.2
3	H11-N1-C2-O3 -158°; N1-C2-C4-C5 22°; C4-C5-C6-C7 -180°; C6-C7-C8-N9 -22°; C7-C8-N9-H17 -173°	13.1
4	H11-N1-C2-O3 170°; N1-C2-C4-C5 178°; C4-C5-C6-C7 -34°; C6-C7-C8-N9 178°; C7-C8-N9-H17 -12°	14.7
5	H11-N1-C2-O3 176°; N1-C2-C4-C5 179°; C4-C5-C6-C7 -31°; C6-C7-C8-N9 22°; C7-C8-N9-H17 172°	19.0

NC(=O)/C=C\C=C\C(N)=O

conformer	shape	ΔE (kJ/mol)
1	H11-N1-C2-O3 -173°; N1-C2-C4-C5 -175°; C4-C5-C6-C7 -178°; C6-C7-C8-N9 -10°; C7-C8-N9-H17 -174°	0.0
2	H11-N1-C2-O3 -8°; N1-C2-C4-C5 -173°; C4-C5-C6-C7 180°; C6-C7-C8-N9 -178°; C7-C8-N9-H17 174°	5.3
3	H11-N1-C2-O3 -7°; N1-C2-C4-C5 41°; C4-C5-C6-C7 -176°; C6-C7-C8-N9 177°; C7-C8-N9-H17 -9°	7.2
4	H11-N1-C2-O3 11°; N1-C2-C4-C5 -43°; C4-C5-C6-C7 176°; C6-C7-C8-N9 -22°; C7-C8-N9-H17 -24°	12.1
5	H11-N1-C2-O3 -169°; N1-C2-C4-C5 -71°; C4-C5-C6-C7 -37°; C6-C7-C8-N9 178°; C7-C8-N9-H17 -8°	17.5

NC(=O)/C=C/C=C/C1CCC1

conformer	shape	ΔE (kJ/mol)
1	H12-N1-C2-O3 172°; N1-C2-C4-C5 180°; C4-C5-C6-C7 179°; C6-C7-C8-C9 -129°	0.0
2	H12-N1-C2-O3 -170°; N1-C2-C4-C5 -180°; C4-C5-C6-C7 -180°; C6-C7-C8-C9 132°	4.0
3	H12-N1-C2-O3 180°; N1-C2-C4-C5 180°; C4-C5-C6-C7 -180°; C6-C7-C8-C9 52°	8.1
4	H12-N1-C2-O3 11°; N1-C2-C4-C5 -20°; C4-C5-C6-C7 179°; C6-C7-C8-C9 -54°	13.6